Proton affinities (computed, gas phase, 298.15 K, ±0.5 kcal/mol)

CC(C)(C)C(N)NC(=O)c1ccccc1:

ion formed: atom, proton affinity (kcal/mol)
- CC(C)(C)C([NH3+])NC(=O)c1ccccc1: N, 229.8
- CC(C)(C)C(N)NC(=[OH+])c1ccccc1: O, 229.3

NCc1cccc(C(=O)CO)c1:

- [NH3+]Cc1cccc(C(=O)CO)c1: N, 215.9
- NCc1cccc(C(=[OH+])CO)c1: O, 210.4

CP(CC(=O)Nc1ccc(N)cc1)c1cccc([N+](=O)[O-])c1:

- C[PH+](CC(=O)Nc1ccc(N)cc1)c1cccc([N+](=O)[O-])c1: P, 223.8
- CP(CC(=O)Nc1ccc([NH3+])cc1)c1cccc([N+](=O)[O-])c1: N, 223.3
- CP(CC(=[OH+])Nc1ccc(N)cc1)c1cccc([N+](=O)[O-])c1: O, 217.8

Oc1ccnc(Cl)c1:

- Oc1cc[nH+]c(Cl)c1: N, 219.6
- [OH2+]c1ccnc(Cl)c1: O, 163.5

COC(=O)c1cccc(NCBr)c1:

- COC(=O)c1cccc([NH2+]CBr)c1: N, 206.5
- COC(=[OH+])c1cccc(NCBr)c1: O, 204.6
- C[OH+]C(=O)c1cccc(NCBr)c1: O, 186.1

CSC1CCC(S(C)(=O)=O)C1:

- C[SH+]C1CCC(S(C)(=O)=O)C1: S, 212.9
- CSC1CCC(S(C)(=O)=[OH+])C1: O, 211.5

CN(C)COCN:

- C[NH+](C)COCN: N, 234.8
- CN(C)COC[NH3+]: N, 226.0